**Isomers (calculated, isolated molecules, 298.15 K)**

C6H9BO4 (±2 kJ/mol)

isomer: ΔH relative to the lowest isomer listed (kJ/mol)
C#CC[C@H](OC(C)=O)B(O)O: 76.0
C=C(/C=C/B(O)O)C(=O)OC: 24.2
COC(=O)CC=C=CB(O)O: 52.5
CC(=O)/C=C\[C@H](C=O)B(O)O: 0.0
O=C(O)C[C@H]1[C@H]2[C@@H](B(O)O)[C@@H]12: 97.4
C#C[C@H](CB(O)O)OC(C)=O: 78.4

C5H9FO2 (±0.8 kJ/mol)

OC[C@H](CF)[C@H]1CO1: 0.0
OC[C@H](CF)[C@@H]1CO1: 1.1

C16H31NO2 (±1.2 kJ/mol)

CC(C)(C)[C@H]1C[C@H](C[C@H]2CCCO2)N[C@H]1CCCO: 23.7
CC(C)(C)[C@H]1C[C@H](C[C@H]2CCCO2)N[C@@H]1CCCO: 0.0
CC(C)(C)[C@H]1C[C@H](C[C@@H]2CCCO2)N[C@H]1CCCO: 29.4
CC(C)(C)[C@H]1C[C@H](C[C@@H]2CCCO2)N[C@@H]1CCCO: 1.5

C8H16N2O3S3 (±1.1 kJ/mol)

CS[C@]1(/C(C)=N/O)CC[C@@](C)(S(N)(=O)=O)S1: 0.0
CS[C@]1(/C(C)=N\O)CC[C@@](C)(S(N)(=O)=O)S1: 17.0
CS[C@]1(/C(C)=N\O)CC[C@](C)(S(N)(=O)=O)S1: 21.3
CS[C@]1(/C(C)=N/O)CC[C@](C)(S(N)(=O)=O)S1: 0.6

C5H8O5S (±0.9 kJ/mol)

CC(=O)O[C@H]1O[C@@H]1S(C)(=O)=O: 0.0
CC(=O)O[C@H]1O[C@H]1S(C)(=O)=O: 9.1

C19H34N2O2 (±1.4 kJ/mol)

CC[C@]1([C@H](O)[C@@H]2CCCC[C@H]3NCCC[C@@H]23)CCC[C@H]1C(N)=O: 0.0
CC[C@]1([C@H](O)[C@H]2CCCC[C@H]3NCCC[C@@H]23)CCC[C@H]1C(N)=O: 7.6
CC[C@]1([C@H](O)[C@H]2CCCC[C@@H]3NCCC[C@@H]23)CCC[C@H]1C(N)=O: 0.9
CC[C@]1([C@H](O)[C@H]2CCCC[C@@H]3NCCC[C@@H]23)CCC[C@@H]1C(N)=O: 12.6